# Bond dissociation enthalpy by substituent (calculated, gas phase, 298.15 K, machine-learned potential, ±1.8 kJ/mol)

substituent: molecule | product | bond dissociation enthalpy (kJ/mol)
H: C=CCC[SiH3] | [CH2]CC=C + [SiH3] | 358.4
hydroxymethyl: C=CCC[SiH2]CO | [CH2]CC=C + OC[SiH2] | 366.8
fluoromethyl: C=CCC[SiH2]CF | [CH2]CC=C + FC[SiH2] | 367.2
4-(trifluoromethyl)phenyl: C=CCC[SiH2]c1ccc(C(F)(F)F)cc1 | [CH2]CC=C + FC(F)(F)c1ccc([SiH2])cc1 | 361.1
carbamoyl: C=CCC[SiH2]C(N)=O | [CH2]CC=C + NC(=O)[SiH2] | 366.3
tert-butyl: C=CCC[SiH2]C(C)(C)C | [CH2]CC=C + CC(C)(C)[SiH2] | 365.0
methoxy: C=CCC[SiH2]OC | [CH2]CC=C + CO[SiH2] | 373.5
4-aminophenyl: C=CCC[SiH2]c1ccc(N)cc1 | [CH2]CC=C + Nc1ccc([SiH2])cc1 | 358.6
cyclobutyl: C=CCC[SiH2]C1CCC1 | [CH2]CC=C + [SiH2]C1CCC1 | 363.3
dimethylamino: C=CCC[SiH2]N(C)C | [CH2]CC=C + CN(C)[SiH2] | 356.0

H: CCCCCN | CCC[CH]CN + [H] | 414.7
allyl: C=CCC(CN)CCC | C=CC[C](CN)CCC + [H] | 404.9
methyl: CCCC(C)CN | CCC[C](C)CN + [H] | 404.8
hydroxy: CCCC(O)CN | CCC[C](O)CN + [H] | 390.4
hydroxymethyl: CCCC(CN)CO | CCC[C](CN)CO + [H] | 412.8
methylthio: CCCC(CN)SC | CCC[C](CN)SC + [H] | 389.9
carbamoyl: CCCC(CN)C(N)=O | CCC[C](CN)C(N)=O + [H] | 384.3
4-(trifluoromethyl)phenyl: CCCC(CN)c1ccc(C(F)(F)F)cc1 | CCC[C](CN)c1ccc(C(F)(F)F)cc1 + [H] | 370.9

propynyl: CC#Cc1cc(Br)no1 | CC#Cc1[c]c(Br)no1 + [H] | 514.3
acetamido: CC(=O)Nc1cc(Br)no1 | CC(=O)Nc1[c]c(Br)no1 + [H] | 518.1
carbamoyl: NC(=O)c1cc(Br)no1 | NC(=O)c1[c]c(Br)no1 + [H] | 518.5
carboxy: O=C(O)c1cc(Br)no1 | O=C(O)c1[c]c(Br)no1 + [H] | 517.4
hydroxymethyl: OCc1cc(Br)no1 | OCc1[c]c(Br)no1 + [H] | 514.1
silyl: [SiH3]c1cc(Br)no1 | [SiH3]c1[c]c(Br)no1 + [H] | 511.1
formyl: O=Cc1cc(Br)no1 | O=Cc1[c]c(Br)no1 + [H] | 517.4
ethyl: CCc1cc(Br)no1 | CCc1[c]c(Br)no1 + [H] | 512.2
ethynyl: C#Cc1cc(Br)no1 | C#Cc1[c]c(Br)no1 + [H] | 515.0
H: Brc1ccon1 | Brc1[c]con1 + [H] | 513.5
isopropyl: CC(C)c1cc(Br)no1 | CC(C)c1[c]c(Br)no1 + [H] | 512.1
cyano: N#Cc1cc(Br)no1 | N#Cc1[c]c(Br)no1 + [H] | 517.4